Reaction thermochemistry, computed (gas phase, 298.15 K, from a machine-learned potential, ±0.6 kcal/mol)

reaction: reaction enthalpy (kcal/mol) | ΔG (kcal/mol)
NCNC(=O)C(N)CF + methane, C ⇌ CCF + NCNC(=O)CN: 4.9 | 2.4